Bonds broken and formed, computed (gas phase, 298.15 K, bond dissociation enthalpies in kJ/mol, ±2 kJ/mol)

C#CCCC(=O)CCN + F (hydrogen fluoride) -> NCCC(=O)F + C#CCC (ethylacetylene)
Broken: C-C in C#CCCC(=O)CCN 357.6, F-H in F (hydrogen fluoride) 570.3
Formed: C-F in NCCC(=O)F 505.5, C-H in C#CCC (ethylacetylene) 428.2
ΔH = 927.9 - 933.7 = -5.8 kJ/mol